# Geometry and vibrations (computed, gas phase, Å, at the energy minimum)

## CC[C@@H]1C=C[C@@H](c2ccc(C(F)(F)F)cc2)C=C1, C15H15F3

33
CC[C@@H]1C=C[C@@H](c2ccc(C(F)(F)F)cc2)C=C1
H 2.7321 3.2009 0.7483
C -2.4617 -0.1793 0.9394
C 1.5487 1.4988 -1.0440
F -4.5403 -3.1586 -2.0746
C -1.1254 -1.2224 -0.7604
H 1.7446 2.1592 -1.8818
C 2.7078 0.6922 -0.5427
H -4.4830 -0.8897 1.1137
H -0.3955 1.2277 1.4664
H -0.4587 2.0858 -0.9354
C 3.8867 1.5993 -0.1410
C -1.2465 -0.2889 0.2703
H 3.0694 0.0667 -1.3679
H 3.2787 1.9896 1.9008
C 3.5621 2.5439 1.0067
H -2.5681 0.5430 1.7382
C -3.5416 -0.9840 0.5922
C -4.5490 -2.8106 -0.7828
C -3.4057 -1.9065 -0.4362
H 4.7335 0.9644 0.1290
H -0.1843 -1.3088 -1.2873
C -2.1956 -2.0297 -1.1143
C 1.0879 -0.2509 1.1191
C 0.3253 1.4661 -0.5162
H -2.0980 -2.7470 -1.9160
H 4.1933 2.1732 -1.0184
C -0.0645 0.5879 0.6403
H 0.8805 -0.9301 1.9375
F -5.7335 -2.2418 -0.5314
F -4.5118 -3.9517 -0.0763
C 2.3080 -0.2105 0.5846
H 4.4219 3.1653 1.2518
H 3.0826 -0.8534 0.9887

Frequencies (harmonic, cm-1): 8, 22, 22, 45, 89, 98, 129, 159, 204, 242, 255, 264, 321, 334, 404, 412, 417, 421, 456, 503, 534, 579, 585, 596, 613, 643, 690, 721, 742, 766, 787, 795, 847, 855, 856, 880, 922, 928, 971, 978, 980, 992, 1001, 1002, 1038, 1075, 1078, 1090, 1103, 1126, 1155, 1175, 1187, 1203, 1203, 1218, 1225, 1265, 1285, 1289, 1338, 1343, 1357, 1359, 1376, 1382, 1418, 1419, 1442, 1451, 1494, 1503, 1514, 1556, 1630, 1666, 1683, 1730, 2990, 3000, 3031, 3042, 3069, 3117, 3120, 3143, 3144, 3166, 3168, 3178, 3182, 3208, 3209
Zero-point energy: 166.1 kcal/mol
Entropy at 298.15 K (vibrations below 60 cm^-1 counted as 60): 536.8 J/(mol K)
Rotational constants (GHz): 1.452, 0.153, 0.150

## CC[C@@H]1C=C[C@H](c2ccc([N+](=O)[O-])cc2)C=C1, C14H15NO2

32
CC[C@@H]1C=C[C@H](c2ccc([N+](=O)[O-])cc2)C=C1
C 0.5891 0.0209 -2.5432
C 2.8582 -1.1544 -0.8566
C 3.0388 -0.1982 -2.0263
H 1.9802 -1.7844 -1.0003
H 2.7306 -0.6086 0.0785
C -0.6454 -0.5984 1.0359
O -2.2623 -2.4100 4.3314
C -3.0680 0.2463 2.1259
H -1.4866 1.9195 -1.0727
C -1.3338 0.4669 0.4503
O -3.9677 -1.0756 4.3077
C 1.6795 1.6787 -1.0557
C -0.5657 0.1963 -1.9012
H 0.6381 -0.6993 -3.3526
H 0.2949 -0.9193 0.6082
C 1.8534 0.7620 -2.2288
C -1.1512 -1.2436 2.1532
H -4.0024 0.5524 2.5688
H 3.7241 -1.8057 -0.7500
H 2.1064 1.3783 -3.1006
C -2.5434 0.8789 1.0050
H 2.5605 2.2210 -0.7302
H -1.4362 -0.3799 -2.1918
H 3.1841 -0.7655 -2.9482
H 3.9424 0.3979 -1.8809
C -0.7540 1.1642 -0.7658
C -2.3591 -0.8061 2.6791
N -2.9042 -1.4815 3.8620
H 0.4866 2.5475 0.4306
C 0.5292 1.8635 -0.4088
H -0.6339 -2.0673 2.6189
H -3.0825 1.7034 0.5580

Frequencies (harmonic, cm-1): 17, 41, 52, 60, 107, 116, 169, 201, 220, 230, 301, 304, 330, 347, 417, 430, 443, 524, 538, 557, 568, 585, 640, 692, 707, 737, 740, 773, 793, 844, 852, 865, 872, 885, 924, 928, 976, 980, 989, 997, 999, 1001, 1035, 1074, 1078, 1107, 1119, 1134, 1153, 1189, 1196, 1217, 1224, 1266, 1286, 1290, 1338, 1342, 1353, 1377, 1380, 1386, 1416, 1417, 1441, 1451, 1495, 1503, 1516, 1532, 1584, 1646, 1655, 1683, 1730, 2986, 3001, 3032, 3036, 3070, 3110, 3118, 3144, 3145, 3167, 3169, 3184, 3194, 3233, 3234
Zero-point energy: 164.7 kcal/mol
Entropy at 298.15 K (vibrations below 60 cm^-1 counted as 60): 515.1 J/(mol K)
Rotational constants (GHz): 1.141, 0.222, 0.200